A molecule relaxed and distorted: computed positions (Å); atoms in the order of the SMILES, hydrogens last

## C=CC[C@H]1C[C@@H]1/C=C\F

224.3 kcal/mol higher:
20
positions
C 2.389 1.054 2.597
C 1.597 1.406 1.535
C 1.337 0.364 0.443
C -0.291 0.207 0.270
C -0.861 1.066 -0.880
C -0.532 -0.428 -0.905
C -1.623 -1.406 -1.117
C -1.806 -2.422 -2.045
F -0.676 -2.505 -2.929
H 2.645 0.329 2.990
H 2.262 1.859 3.532
H 0.852 2.361 1.440
H 1.677 0.710 -0.303
H 1.699 -0.426 0.790
H -0.726 -0.349 1.152
H -0.514 1.762 -0.985
H -1.851 1.191 -0.523
H 0.153 -0.426 -1.790
H -2.651 -1.309 -0.443
H -2.681 -3.185 -2.080

Relaxed:
20
positions
C 2.115 1.181 2.706
C 1.463 1.409 1.567
C 1.269 0.391 0.485
C -0.193 0.121 0.229
C -0.959 1.021 -0.690
C -0.628 -0.390 -1.122
C -1.710 -1.382 -1.196
C -1.767 -2.390 -2.056
F -0.799 -2.594 -2.971
H 2.567 0.218 2.908
H 2.215 1.946 3.462
H 1.014 2.382 1.397
H 1.719 0.753 -0.444
H 1.784 -0.533 0.754
H -0.741 -0.273 1.076
H -0.419 1.824 -1.172
H -1.992 1.239 -0.459
H 0.153 -0.496 -1.861
H -2.534 -1.300 -0.499
H -2.556 -3.123 -2.116